**Computed enthalpies of homolysis (isolated molecules, 298.15 K, machine-learned potential, ±0.4 kcal/mol)**

C=NCCF:

bond	radicals formed	enthalpy of homolysis (kcal/mol)
C-F	[CH2]CN=C + [F]	113.4
C-H	C=NC[CH]F + [H]	100.5
C-H	[CH]=NCCF + [H]	97.9
C-H	C=N[CH]CF + [H]	87.4
C-C	[CH2]N=C + [CH2]F	79.9
C-N	C=[N] + [CH2]CF	74.3

C=NCCO:

bond	radicals formed	enthalpy of homolysis (kcal/mol)
O-H	C=NCC[O] + [H]	106.5
C-H	[CH]=NCCO + [H]	97.6
C-O	[CH2]CN=C + [OH]	96.2
C-H	C=NC[CH]O + [H]	94.9
C-H	C=N[CH]CO + [H]	85.7
C-C	[CH2]N=C + [CH2]O	76.2
C-N	C=[N] + [CH2]CO	75.3

C=NCF:

bond	radicals formed	enthalpy of homolysis (kcal/mol)
C-F	[CH2]N=C + [F]	104.3
C-H	[CH]=NCF + [H]	100.1
C-H	C=N[CH]F + [H]	84.8
C-N	C=[N] + [CH2]F	79.3

C=NCN(C)C:

bond	radicals formed	enthalpy of homolysis (kcal/mol)
C-H	[CH]=NCN(C)C + [H]	96.4
C-H	[CH2]N(C)CN=C + [H]	92.9
C-N	C=NC[N]C + [CH3]	80.8
C-H	C=N[CH]N(C)C + [H]	75.7
C-N	[CH2]N=C + C[N]C	69.0
C-N	C=[N] + [CH2]N(C)C	66.8

C=NCO:

bond	radicals formed	enthalpy of homolysis (kcal/mol)
O-H	C=NC[O] + [H]	103.9
C-H	[CH]=NCO + [H]	97.5
C-O	[CH2]N=C + [OH]	84.3
C-H	C=N[CH]O + [H]	76.7
C-N	C=[N] + [CH2]O	72.6

C=NCOC(C)=O:

bond	radicals formed	enthalpy of homolysis (kcal/mol)
C-H	[CH2]C(=O)OCN=C + [H]	99.3
C-H	[CH]=NCOC(C)=O + [H]	98.7
C-O	C=NC[O] + C[C]=O	97.5
C-C	C=NCO[C]=O + [CH3]	94.0
C-H	C=N[CH]OC(C)=O + [H]	83.6
C-O	[CH2]N=C + CC([O])=O	77.8
C-N	C=[N] + [CH2]OC(C)=O	74.2

C=NCP(C)C:

bond	radicals formed	enthalpy of homolysis (kcal/mol)
C-H	[CH2]P(C)CN=C + [H]	98.7
C-H	[CH]=NCP(C)C + [H]	98.6
C-H	C=N[CH]P(C)C + [H]	85.5
C-P	C=NC[P]C + [CH3]	75.4
C-N	C=[N] + [CH2]P(C)C	68.4
C-P	[CH2]N=C + C[P]C	60.9

C=NC[N+](=O)[O-]:

bond	radicals formed	enthalpy of homolysis (kcal/mol)
C-H	[CH]=NC[N+](=O)[O-] + [H]	98.4
C-H	C=N[CH][N+](=O)[O-] + [H]	86.0
C-N	C=[N] + [CH2][N+](=O)[O-]	70.8
C-N	[CH2]N=C + O=[N+][O-]	46.1